**Computed geometry (isolated molecules, Å, at the energy minimum)**

28
C8H17N3
C -0.655 0.381 1.858
H 1.997 0.267 2.758
C -1.748 0.323 0.767
N 0.663 0.938 -0.689
C 2.056 1.253 -0.417
H 2.304 2.200 -0.894
H 2.740 0.483 -0.804
N 2.300 1.355 1.007
H -2.706 -0.129 -1.573
H 1.733 2.114 1.365
C 0.543 -0.416 1.302
H 0.468 -1.455 1.638
H -1.820 -2.360 -2.241
H -1.384 -1.648 -0.039
H -0.404 -1.461 -2.790
H 0.896 -1.181 -0.713
H 2.676 -0.636 1.414
C -1.473 -1.381 -2.593
H -0.994 -0.040 2.803
C 0.319 -0.388 -0.210
H -2.702 -0.041 1.148
N -1.713 -0.307 -1.641
H -1.907 1.308 0.332
H -0.370 1.416 2.049
H 0.409 1.042 -1.662
C 1.926 0.113 1.681
H -1.967 -1.153 -3.535
C -1.188 -0.600 -0.319

Structure: CN[C@@H]1CC[C@@H]2CNCN[C@@H]21

28
C8H17N3
H 1.956 -1.919 2.111
H -3.230 -1.866 -0.391
H -2.292 0.169 0.298
C -1.228 1.423 -1.157
H 1.977 1.716 1.370
C -1.385 0.130 -0.317
H -2.189 -2.997 -1.282
C 0.135 2.047 -0.783
H 2.993 1.470 -0.046
C 0.917 0.846 -0.281
H -2.056 2.111 -0.997
H -1.809 -0.807 -2.065
H 0.459 -1.761 0.304
N 2.637 -0.239 1.101
N -1.410 -1.058 -1.171
N 0.310 -1.142 1.096
H 1.142 0.188 -1.131
H 0.599 2.562 -1.622
C 2.181 1.035 0.538
H -1.227 1.160 -2.216
H -0.340 0.783 1.434
C 1.575 -0.946 1.806
C -2.191 -2.150 -0.597
C -0.133 0.137 0.570
H -1.741 -2.463 0.341
H 0.016 2.772 0.027
H 1.348 -0.373 2.708
H 2.986 -0.825 0.352

Structure: CN[C@@H]1CC[C@H]2CNCN[C@@H]21

28
C8H17N3
N 2.140 -0.944 0.199
C -0.565 -0.431 -0.936
H 3.525 0.394 1.133
H -3.073 0.528 -0.208
C 0.188 0.522 -0.006
H -2.358 2.602 0.603
C -1.694 0.273 -1.685
H -1.200 2.670 -0.740
C -0.025 -1.551 1.186
H 0.156 -0.817 -1.657
H 4.124 -0.507 -0.275
C -1.720 1.999 -0.041
N -0.783 1.256 0.799
H -0.302 1.887 1.430
H -0.558 -1.343 2.111
C 0.975 -0.421 0.903
C -1.003 -1.576 -0.009
H 0.842 1.195 -0.579
H 3.009 0.830 -0.500
H -1.263 0.922 -2.452
C 3.254 -0.009 0.148
H -0.984 -2.529 -0.536
H 2.441 -1.789 0.663
H -2.023 -1.420 0.341
H -2.327 -0.452 -2.198
H 1.267 0.098 1.829
H 0.497 -2.500 1.313
N -2.537 1.114 -0.837

Structure: CN[C@@H]1CC[C@H]2CNCN[C@H]21

46
C16H24N4S2
N -1.026 -4.775 0.449
H -2.608 -1.246 1.966
S 3.381 3.195 2.091
C 1.589 3.125 2.434
C 1.649 3.204 0.031
H -2.242 0.792 -2.646
H 1.995 3.236 -2.073
C 0.196 0.127 0.385
C -3.425 -4.859 -0.981
C -1.093 -0.067 1.125
H -0.861 1.498 -0.893
C 0.234 -2.894 1.854
C -1.591 -3.575 0.583
C 1.185 0.968 1.207
H 0.807 -2.191 2.446
H -0.822 0.584 -3.677
H 2.198 0.756 0.865
C 1.258 2.803 -1.393
H 1.145 0.611 2.239
H 1.010 1.186 -2.762
H -3.532 -5.629 -0.225
H 1.409 4.265 0.144
H -1.922 -0.765 -3.437
H -4.355 -4.736 -1.531
H -1.669 0.832 1.324
C 3.152 3.072 0.288
C 0.956 2.483 1.202
H -1.251 -0.969 -1.242
H 2.013 0.753 -1.406
C -0.988 -2.547 1.320
N 0.153 -5.022 1.010
C -1.456 0.086 -2.945
N 0.792 -4.103 1.696
H 1.209 4.134 2.589
H 3.703 3.870 -0.205
H 3.540 2.118 -0.066
H 0.660 -0.847 0.216
N -0.658 -0.387 -1.823
S -3.112 -3.262 -0.213
C -0.111 0.694 -1.009
H 0.304 3.278 -1.639
C -1.625 -1.235 1.507
H 1.429 2.544 3.339
H -0.116 2.703 1.199
C 1.115 1.311 -1.684
H -2.617 -5.117 -1.656

Structure: CN[C@@H]1CC[C@@H]2CSC[C@@H]2C[C@H]1/C=C\c1cnnnc1SC

46
C16H24N4S2
C 2.205 0.079 -3.024
H -1.615 0.069 0.686
C 1.834 1.212 2.681
C 0.982 -1.147 -1.313
H -0.764 -1.051 -3.535
H 3.570 0.126 2.020
H 0.099 1.464 1.401
C 1.481 2.128 3.684
C 0.973 -0.418 1.039
N 2.350 2.526 4.614
C 3.150 0.798 2.756
H -3.562 -0.964 0.240
H 1.377 0.832 -1.342
H 0.234 3.358 6.041
H -2.039 -2.584 -1.236
C -3.345 -1.964 -2.818
H -0.773 0.979 -0.540
S -0.143 2.768 3.742
S -4.703 -1.211 -1.868
H 0.367 -3.157 -1.634
N 4.000 1.197 3.710
H -3.247 -1.447 -3.773
H 1.224 -2.460 -2.984
C -2.060 -1.804 -2.006
H 1.761 -1.102 1.342
H -1.055 -2.780 -3.624
H -0.255 -1.918 0.241
C 0.897 0.773 1.647
H -2.162 0.298 -2.143
C -3.569 -0.409 -0.699
C -0.856 -1.958 -2.932
H -3.572 -3.010 -3.012
H -0.990 4.363 5.220
H 1.956 -1.511 -0.940
H 0.748 4.652 4.941
C -1.122 -0.021 -0.285
H -3.911 0.605 -0.498
H 3.142 -0.357 -2.651
C -0.010 3.900 5.134
H 2.407 1.091 -3.366
C -2.178 -0.434 -1.331
H 1.884 -0.502 -3.887
N 3.589 2.050 4.622
C 0.461 -2.246 -2.232
N 1.150 0.115 -2.021
C 0.091 -0.926 -0.069

Structure: CN[C@@H]1CC[C@@H]2CSC[C@H]2C[C@@H]1/C=C/c1cnnnc1SC

46
C16H24N4S2
C 3.062 2.525 2.106
H 0.414 -2.146 -1.393
C -0.172 -0.255 -0.474
H -0.129 0.323 -2.540
C 1.079 0.551 -0.310
H -0.064 -4.471 -0.197
C -3.192 -3.590 0.091
H 4.329 2.374 4.735
N 4.174 3.253 2.224
H -3.055 -0.763 -0.452
H -2.586 1.846 -3.246
C 3.309 2.733 4.819
C -2.831 -1.459 -1.265
H -1.895 -3.351 -1.578
H 2.877 2.428 5.769
H 1.019 -1.896 0.233
C 2.530 2.183 0.854
N -1.535 1.480 -1.464
H -3.787 -1.704 -1.733
H 2.941 2.522 -1.230
C -0.896 0.199 -1.755
H -2.538 -0.249 -3.025
C -2.221 -2.746 -0.722
H -0.930 2.006 -0.847
H 0.002 -3.977 1.504
H -0.834 -0.016 0.365
H -1.410 -1.565 -2.873
H -1.354 -2.037 1.087
H 1.849 0.404 -1.065
C -1.928 -0.790 -2.302
C 1.305 1.398 0.702
H 0.558 1.506 1.482
N 4.824 3.665 1.143
H -3.934 -4.085 -0.532
H -0.911 2.407 -3.289
C -0.610 -3.970 0.603
H 3.292 3.813 4.726
C -1.010 -2.561 0.187
S -2.174 -4.851 0.931
C -1.794 2.290 -2.647
H -2.131 3.276 -2.337
C 3.261 2.677 -0.208
N 4.388 3.387 -0.065
C 0.144 -1.759 -0.406
H -3.707 -2.978 0.833
S 2.271 1.975 3.562

Structure: CN[C@@H]1CC[C@@H]2CSC[C@H]2C[C@H]1/C=C/c1cnnnc1SC